Calculated enthalpies of isomers (gas phase, 298.15 K, from a machine-learned potential, ±1.7 kJ/mol):

C4H6N2O2:

isomer	enthalpy above the lowest of these (kJ/mol)
C[C@@H]1NC(=O)NC1=O	0.0
N[C@@H]1CC(=O)NC1=O	40.9
C=CNC(=O)NC=O	82.7
NC(=O)[C@@H]1CNC1=O	98.2
NC(=O)C1=NCCO1	128.8
N#CCNCC(=O)O	138.4
COC(=O)[C@@H](N)C#N	166.6
O=C(O)C1=NNCC1	177.5
C#CN[C@@H](N)C(=O)O	275.6
C#CCNC(=O)NO	398.7
CC#CNC(=O)NO	398.9
C#CNC(=O)NOC	454.4

C7H12O3:

isomer	enthalpy above the lowest of these (kJ/mol)
O=C(O)[C@@H]1CCC[C@H]1CO	0.0
O=C(O)C[C@@H]1C[C@H]1CCO	76.0
COC(=O)/C=C(/C)CCO	84.3
CC(=O)O[C@@H]1CC[C@H]1CO	90.8
C=C(C)[C@@H](O)C(=O)CCO	121.8
COC(=O)[C@@H]1C[C@H]1CCO	124.1
CO[C@@H]1CCC[C@@H](C=O)O1	128.7
COC/C=C/C(=O)CCO	180.1